Computed electron affinities of radicals (gas phase, 298.15 K, ±2 kJ/mol):

| radical | anion | electron affinity (kJ/mol) |
| --- | --- | --- |
| CC(C)C1C[C](C(F)(F)F)C(=O)O1 | CC(C)C1C[C-](C(F)(F)F)C(=O)O1 | 259.4 |